# Calculated bond dissociation enthalpies (gas phase, 298.15 K, some bonds left out, ±0.6 kcal/mol)

## CSCOC(=O)C(C)N

bond	radicals formed	bond dissociation enthalpy (kcal/mol)
C-H	[CH2]C(N)C(=O)OCSC + [H]	102.6
N-H	CSCOC(=O)C(C)[NH] + [H]	101.5
C-O	CSC[O] + CC(N)[C]=O	96.8
C-H	[CH2]SCOC(=O)C(C)N + [H]	96.1
C-H	CS[CH]OC(=O)C(C)N + [H]	94.9
C-C	CSCO[C]=O + C[CH]N	86.6
C-H	CSCOC(=O)[C](C)N + [H]	80.2
C-N	C[CH]C(=O)OCSC + [NH2]	80.2
C-S	[CH3] + CC(N)C(=O)OC[S]	74.0
C-S	C[S] + [CH2]OC(=O)C(C)N	72.5
C-C	CSCOC(=O)[CH]N + [CH3]	72.0

## CCc1ccnc(S(C)(=O)=O)c1

bond	radicals formed	bond dissociation enthalpy (kcal/mol)
C-H	CCc1[c]c(S(C)(=O)=O)ncc1 + [H]	115.6
C-H	CCc1[c]cnc(S(C)(=O)=O)c1 + [H]	113.8
C-H	CCc1c[c]nc(S(C)(=O)=O)c1 + [H]	108.5
C-H	[CH2]S(=O)(=O)c1cc(CC)ccn1 + [H]	104.7
C-C	[CH2]C + CS(=O)(=O)c1c[c]ccn1	103.5
C-H	[CH2]Cc1ccnc(S(C)(=O)=O)c1 + [H]	102.1
C-H	C[CH]c1ccnc(S(C)(=O)=O)c1 + [H]	87.7
C-C	[CH3] + [CH2]c1ccnc(S(C)(=O)=O)c1	79.0
C-S	CCc1c[c]ncc1 + C[S](=O)=O	77.1
C-S	CCc1ccnc([S](=O)=O)c1 + [CH3]	73.0

## CN(C)c1ccc2ccc(C3CC3)nc2c1

bond	radicals formed	bond dissociation enthalpy (kcal/mol)
C-H	CN(C)c1[c]c2nc(C3CC3)ccc2cc1 + [H]	113.9
C-H	CN(C)c1ccc2c[c]c(C3CC3)nc2c1 + [H]	113.1
C-H	CN(C)c1c[c]c2ccc(C3CC3)nc2c1 + [H]	112.4
C-H	CN(C)c1ccc2[c]cc(C3CC3)nc2c1 + [H]	112.0
C-H	CN(C)c1[c]cc2ccc(C3CC3)nc2c1 + [H]	111.0
C-C	CN(C)c1ccc2cc[c]nc2c1 + [CH]1CC1	109.5
C-H	CN(C)c1ccc2ccc(C3[CH]C3)nc2c1 + [H]	108.8
C-H	CN(C)c1ccc2ccc([C]3CC3)nc2c1 + [H]	100.8
C-N	C[N]C + [c]1ccc2ccc(C3CC3)nc2c1	95.3
C-H	[CH2]N(C)c1ccc2ccc(C3CC3)nc2c1 + [H]	90.3
C-N	[CH3] + C[N]c1ccc2ccc(C3CC3)nc2c1	70.3

## CP(C)OC1CCCCC1

bond	radicals formed	bond dissociation enthalpy (kcal/mol)
C-H	CP(C)OC1[CH]CCCC1 + [H]	100.1
C-H	CP(C)OC1C[CH]CCC1 + [H]	99.4
C-H	CP(C)OC1CC[CH]CC1 + [H]	99.2
C-H	[CH2]P(C)OC1CCCCC1 + [H]	98.2
C-H	CP(C)O[C]1CCCCC1 + [H]	96.1
O-P	C[P]C + [O]C1CCCCC1	87.9
C-P	[CH3] + C[P]OC1CCCCC1	71.8
C-O	CP(C)[O] + [CH]1CCCCC1	58.1

## CC(=O)OCOC(=O)CC(F)(F)F

bond	radicals formed	bond dissociation enthalpy (kcal/mol)
C-F	CC(=O)OCOC(=O)C[C](F)F + [F]	126.6
C-H	CC(=O)O[CH]OC(=O)CC(F)(F)F + [H]	101.5
C-H	CC(=O)OCOC(=O)[CH]C(F)(F)F + [H]	101.0
C-H	[CH2]C(=O)OCOC(=O)CC(F)(F)F + [H]	98.9
C-O	C[C]=O + [O]COC(=O)CC(F)(F)F	96.6
C-O	CC(=O)OC[O] + O=[C]CC(F)(F)F	96.3
C-C	[CH3] + O=[C]OCOC(=O)CC(F)(F)F	95.8
C-C	[CH2]C(=O)OCOC(C)=O + F[C](F)F	93.0
C-C	CC(=O)OCO[C]=O + [CH2]C(F)(F)F	92.4
C-O	[CH2]OC(C)=O + [O]C(=O)CC(F)(F)F	91.7
C-O	CC([O])=O + [CH2]OC(=O)CC(F)(F)F	89.8

## CCc1ccc2c(C=O)c[nH]c2c1

bond	radicals formed	bond dissociation enthalpy (kcal/mol)
C-H	CCc1ccc2c(C=O)[c][nH]c2c1 + [H]	119.4
C-H	CCc1c[c]c2c(C=O)c[nH]c2c1 + [H]	114.3
C-H	CCc1[c]c2[nH]cc(C=O)c2cc1 + [H]	113.6
C-H	CCc1[c]cc2c(C=O)c[nH]c2c1 + [H]	112.8
C-C	CCc1ccc2[c]c[nH]c2c1 + [CH]=O	108.9
C-C	[CH2]C + O=Cc1c[nH]c2c[c]ccc12	102.4
C-H	[CH2]Cc1ccc2c(C=O)c[nH]c2c1 + [H]	101.6
N-H	CCc1ccc2c(c1)[N]C=C2C=O + [H]	93.5
C-H	CCc1ccc2c([C]=O)c[nH]c2c1 + [H]	90.0
C-H	C[CH]c1ccc2c(C=O)c[nH]c2c1 + [H]	86.8
C-C	[CH3] + [CH2]c1ccc2c(C=O)c[nH]c2c1	77.0